Computed bonds broken and formed (gas phase, 298.15 K, bond dissociation enthalpies in kJ/mol, from a machine-learned potential, ±2 kJ/mol)

CCc1cc(OC(C)=O)n[nH]1 + chlorine (ClCl) → CC(=O)OCl + CCc1cc(Cl)n[nH]1: ΔH 62 kJ/mol
  broken: O-C in CCc1cc(OC(C)=O)n[nH]1 435, Cl-Cl in chlorine (ClCl) 242
  formed: O-Cl in CC(=O)OCl 197, C-Cl in CCc1cc(Cl)n[nH]1 418

C#CCC(=O)C=CCSC + water (O) → CSCC=CC(=O)O + propyne (C#CC): ΔH -43 kJ/mol
  broken: C-C in C#CCC(=O)C=CCSC 298, O-H in water (O) 496
  formed: C-O in CSCC=CC(=O)O 454, C-H in propyne (C#CC) 383